Calculated isomers of C8H12N4O5S (isolated molecules, 298.15 K, ±0.3 kcal/mol):

| isomer | enthalpy above the lowest of these (kcal/mol) |
| --- | --- |
| C[C@@H]1[C@H](C(=O)O)CN[C@@H]1S(=O)(=O)Nc1ncno1 | 5.7 |
| C[C@@H]1[C@@H](C(=O)O)CN[C@@H]1S(=O)(=O)Nc1ncno1 | 2.1 |
| C[C@@H]1[C@@H](C(=O)O)CN[C@H]1S(=O)(=O)Nc1ncno1 | 0.2 |
| C[C@H]1[C@@H](C(=O)O)CN[C@@H]1S(=O)(=O)Nc1ncno1 | 0.0 |